# Torsional energies of N#Cc1ccc(/C=C/O)cc1, calculated (isolated molecules, the rest relaxed at each angle, atoms numbered as in the SMILES, hydrogens last, machine-learned potential, ±0.4 kJ/mol)

C5-C6-C7-C8 angle (degrees)  relative energy (kJ/mol)
0                            0.1
30                           0.6
60                           7.7
90                           14.4
120                          7.7
150                          0.6
180                          0.1
210                          0.6
240                          7.7
270                          14.4
300                          7.7
330                          0.6